Conformers of N[C@@H]1CCC[C@H]1S(=O)(=O)[C@@H]1CCC[C@H](CCO)CC1 (calculated, gas phase, atoms numbered as in the SMILES, hydrogens last, ±0.1 kcal/mol):

| conformer | shape | energy above the lowest (kcal/mol) |
| --- | --- | --- |
| 1 | H20-N1-C2-C3 -59°; C5-C6-S7-O8 32°; C6-S7-C10-C11 -175°; C13-C14-C15-C16 169°; C14-C15-C16-O17 -59° | 0.00 |
| 2 | H20-N1-C2-C3 179°; C5-C6-S7-O8 179°; C6-S7-C10-C11 -63°; C13-C14-C15-C16 75°; C14-C15-C16-O17 -178° | 1.28 |
| 3 | H20-N1-C2-C3 -175°; C5-C6-S7-O8 30°; C6-S7-C10-C11 59°; C13-C14-C15-C16 63°; C14-C15-C16-O17 171°; hydrogen bond N1-H···O9 2.30 Å | 1.46 |
| 4 | H20-N1-C2-C3 -59°; C5-C6-S7-O8 166°; C6-S7-C10-C11 68°; C13-C14-C15-C16 86°; C14-C15-C16-O17 -61° | 1.67 |
| 5 | H20-N1-C2-C3 -59°; C5-C6-S7-O8 157°; C6-S7-C10-C11 -174°; C13-C14-C15-C16 84°; C14-C15-C16-O17 -62°; hydrogen bond N1-H···O8 2.27 Å | 1.69 |